## Electron affinities of radicals, computed (gas phase, 298.15 K, from a machine-learned potential, ±0.6 kcal/mol)

radical: anion | electron affinity (kcal/mol)
[NH]c1c[nH]c2cc(-c3ccccc3)ccc12: [NH-]c1c[nH]c2cc(-c3ccccc3)ccc12 | 26.6
NC1=C[N]c2cc(-c3ccccc3)ccc21: Nc1c[n-]c2cc(-c3ccccc3)ccc12 | 46.3
[NH]c1c[nH]c2cc(C(=O)O)ccc12: [NH-]c1c[nH]c2cc(C(=O)O)ccc12 | 31.5
NC1=C[N]c2cc(C(=O)O)ccc21: Nc1c[n-]c2cc(C(=O)O)ccc12 | 51.9
Nc1c[nH]c2cc(C([O])=O)ccc12: Nc1c[nH]c2cc(C(=O)[O-])ccc12 | 79.8
[NH]c1c[nH]c2cc(C=O)ccc12: [NH-]c1c[nH]c2cc(C=O)ccc12 | 33.2
NC1=C[N]c2cc(C=O)ccc21: Nc1c[n-]c2cc(C=O)ccc12 | 54.5
[NH]c1c[nH]c2cc(Cc3ccccc3)ccc12: [NH-]c1c[nH]c2cc(Cc3ccccc3)ccc12 | 25.3
NC1=C[N]c2cc(Cc3ccccc3)ccc21: Nc1c[n-]c2cc(Cc3ccccc3)ccc12 | 44.7
[NH]c1c[nH]c2cc(S)ccc12: [NH-]c1c[nH]c2cc(S)ccc12 | 28.1
NC1=C[N]c2cc(S)ccc21: Nc1c[n-]c2cc(S)ccc12 | 47.3
Nc1c[nH]c2cc([S])ccc12: Nc1c[nH]c2cc([S-])ccc12 | 49.2
[NH]c1c[nH]c2cc([N+](=O)[O-])ccc12: [NH-]c1c[nH]c2cc([N+](=O)[O-])ccc12 | 37.8
NC1=C[N]c2cc([N+](=O)[O-])ccc21: Nc1c[n-]c2cc([N+](=O)[O-])ccc12 | 58.8